Computed isomers of C9H16F3NO (gas phase, 298.15 K, machine-learned potential, ±3 kJ/mol):

{"isomer": "CO[C@H]1CC[C@@H](C(F)(F)F)[C@H](CN)C1", "delta_h_relative_to_the_lowest_isomer_listed_kj_per_mol": 78}
{"isomer": "CN(C)[C@@H]1CC[C@@H](OC(F)(F)F)CC1", "delta_h_relative_to_the_lowest_isomer_listed_kj_per_mol": 86}
{"isomer": "CCCNC(=O)[C@H](CCC)C(F)(F)F", "delta_h_relative_to_the_lowest_isomer_listed_kj_per_mol": 0}
{"isomer": "CN(CC(C)(C)C)C(=O)CC(F)(F)F", "delta_h_relative_to_the_lowest_isomer_listed_kj_per_mol": 24}
{"isomer": "CN(CC(F)(F)F)C(=O)CC(C)(C)C", "delta_h_relative_to_the_lowest_isomer_listed_kj_per_mol": 24}